## Bond dissociation enthalpies, calculated (isolated molecules, 298.15 K, some bonds left out, from a machine-learned potential, ±0.5 kcal/mol)

### O=C(OCF)C(O)Cl

{"bond": "C-O", "radicals_formed": "O=[C]C(O)Cl + [O]CF", "bond_dissociation_enthalpy_kcal_per_mol": 96.0}
{"bond": "C-F", "radicals_formed": "[CH2]OC(=O)C(O)Cl + [F]", "bond_dissociation_enthalpy_kcal_per_mol": 114.7}
{"bond": "C-C", "radicals_formed": "O=[C]OCF + O[CH]Cl", "bond_dissociation_enthalpy_kcal_per_mol": 87.0}
{"bond": "C-O", "radicals_formed": "O=C([CH]Cl)OCF + [OH]", "bond_dissociation_enthalpy_kcal_per_mol": 90.0}
{"bond": "C-Cl", "radicals_formed": "O=C([CH]O)OCF + [Cl]", "bond_dissociation_enthalpy_kcal_per_mol": 68.3}
{"bond": "C-H", "radicals_formed": "O=C(O[CH]F)C(O)Cl + [H]", "bond_dissociation_enthalpy_kcal_per_mol": 102.3}
{"bond": "C-H", "radicals_formed": "O=C(OCF)[C](O)Cl + [H]", "bond_dissociation_enthalpy_kcal_per_mol": 86.3}
{"bond": "O-H", "radicals_formed": "[O]C(Cl)C(=O)OCF + [H]", "bond_dissociation_enthalpy_kcal_per_mol": 111.3}

### O=C(O)C(O)S

{"bond": "C-O", "radicals_formed": "O=[C]C(O)S + [OH]", "bond_dissociation_enthalpy_kcal_per_mol": 109.9}
{"bond": "C-C", "radicals_formed": "O=[C]O + O[CH]S", "bond_dissociation_enthalpy_kcal_per_mol": 83.8}
{"bond": "C-O", "radicals_formed": "O=C(O)[CH]S + [OH]", "bond_dissociation_enthalpy_kcal_per_mol": 79.4}
{"bond": "C-S", "radicals_formed": "O=C(O)[CH]O + [SH]", "bond_dissociation_enthalpy_kcal_per_mol": 58.2}
{"bond": "C-H", "radicals_formed": "O=C(O)[C](O)S + [H]", "bond_dissociation_enthalpy_kcal_per_mol": 81.7}
{"bond": "O-H", "radicals_formed": "[O]C(S)C(=O)O + [H]", "bond_dissociation_enthalpy_kcal_per_mol": 106.8}
{"bond": "S-H", "radicals_formed": "O=C(O)C(O)[S] + [H]", "bond_dissociation_enthalpy_kcal_per_mol": 88.5}

### CC(C)CC(C)CO

{"bond": "C-C", "radicals_formed": "[CH3] + C[CH]CC(C)CO", "bond_dissociation_enthalpy_kcal_per_mol": 87.9}
{"bond": "C-C", "radicals_formed": "C[CH]C + [CH2]C(C)CO", "bond_dissociation_enthalpy_kcal_per_mol": 86.8}
{"bond": "C-C", "radicals_formed": "[CH2]C(C)C + C[CH]CO", "bond_dissociation_enthalpy_kcal_per_mol": 87.6}
{"bond": "C-C", "radicals_formed": "CC(C)C[CH]CO + [CH3]", "bond_dissociation_enthalpy_kcal_per_mol": 88.3}
{"bond": "C-C", "radicals_formed": "C[CH]CC(C)C + [CH2]O", "bond_dissociation_enthalpy_kcal_per_mol": 84.4}
{"bond": "C-O", "radicals_formed": "[CH2]C(C)CC(C)C + [OH]", "bond_dissociation_enthalpy_kcal_per_mol": 94.4}
{"bond": "C-H", "radicals_formed": "[CH2]C(C)CC(C)CO + [H]", "bond_dissociation_enthalpy_kcal_per_mol": 101.9}
{"bond": "C-H", "radicals_formed": "C[C](C)CC(C)CO + [H]", "bond_dissociation_enthalpy_kcal_per_mol": 96.6}
{"bond": "C-H", "radicals_formed": "CC(C)[CH]C(C)CO + [H]", "bond_dissociation_enthalpy_kcal_per_mol": 98.7}
{"bond": "C-H", "radicals_formed": "C[C](CO)CC(C)C + [H]", "bond_dissociation_enthalpy_kcal_per_mol": 96.4}
{"bond": "C-H", "radicals_formed": "[CH2]C(CO)CC(C)C + [H]", "bond_dissociation_enthalpy_kcal_per_mol": 101.1}
{"bond": "C-H", "radicals_formed": "CC(C)CC(C)[CH]O + [H]", "bond_dissociation_enthalpy_kcal_per_mol": 95.3}
{"bond": "O-H", "radicals_formed": "CC(C)CC(C)C[O] + [H]", "bond_dissociation_enthalpy_kcal_per_mol": 104.4}

### C=CCSc1nnco1

{"bond": "C-C", "radicals_formed": "[CH]=C + [CH2]Sc1nnco1", "bond_dissociation_enthalpy_kcal_per_mol": 96.0}
{"bond": "C-S", "radicals_formed": "[CH2]C=C + [S]c1nnco1", "bond_dissociation_enthalpy_kcal_per_mol": 57.4}
{"bond": "C-S", "radicals_formed": "C=CC[S] + [c]1nnco1", "bond_dissociation_enthalpy_kcal_per_mol": 97.3}
{"bond": "C-H", "radicals_formed": "[CH]=CCSc1nnco1 + [H]", "bond_dissociation_enthalpy_kcal_per_mol": 111.5}
{"bond": "C-H", "radicals_formed": "C=[C]CSc1nnco1 + [H]", "bond_dissociation_enthalpy_kcal_per_mol": 109.2}
{"bond": "C-H", "radicals_formed": "C=C[CH]Sc1nnco1 + [H]", "bond_dissociation_enthalpy_kcal_per_mol": 84.1}
{"bond": "C-H", "radicals_formed": "C=CCSc1nn[c]o1 + [H]", "bond_dissociation_enthalpy_kcal_per_mol": 120.9}

### CSSCc1ccco1

{"bond": "C-S", "radicals_formed": "[CH3] + [S]SCc1ccco1", "bond_dissociation_enthalpy_kcal_per_mol": 60.2}
{"bond": "S-S", "radicals_formed": "C[S] + [S]Cc1ccco1", "bond_dissociation_enthalpy_kcal_per_mol": 67.1}
{"bond": "C-S", "radicals_formed": "CS[S] + [CH2]c1ccco1", "bond_dissociation_enthalpy_kcal_per_mol": 44.7}
{"bond": "C-C", "radicals_formed": "[CH2]SSC + [c]1ccco1", "bond_dissociation_enthalpy_kcal_per_mol": 107.5}
{"bond": "C-H", "radicals_formed": "[CH2]SSCc1ccco1 + [H]", "bond_dissociation_enthalpy_kcal_per_mol": 96.2}
{"bond": "C-H", "radicals_formed": "CSS[CH]c1ccco1 + [H]", "bond_dissociation_enthalpy_kcal_per_mol": 84.3}
{"bond": "C-H", "radicals_formed": "CSSCc1[c]cco1 + [H]", "bond_dissociation_enthalpy_kcal_per_mol": 120.4}
{"bond": "C-H", "radicals_formed": "CSSCc1c[c]co1 + [H]", "bond_dissociation_enthalpy_kcal_per_mol": 119.9}
{"bond": "C-H", "radicals_formed": "CSSCc1cc[c]o1 + [H]", "bond_dissociation_enthalpy_kcal_per_mol": 119.9}

### CP(C)C1CCC1S

{"bond": "C-P", "radicals_formed": "[CH3] + C[P]C1CCC1S", "bond_dissociation_enthalpy_kcal_per_mol": 74.2}
{"bond": "C-P", "radicals_formed": "C[P]C + SC1[CH]CC1", "bond_dissociation_enthalpy_kcal_per_mol": 73.8}
{"bond": "C-S", "radicals_formed": "CP(C)C1[CH]CC1 + [SH]", "bond_dissociation_enthalpy_kcal_per_mol": 75.9}
{"bond": "C-H", "radicals_formed": "[CH2]P(C)C1CCC1S + [H]", "bond_dissociation_enthalpy_kcal_per_mol": 97.5}
{"bond": "C-H", "radicals_formed": "CP(C)[C]1CCC1S + [H]", "bond_dissociation_enthalpy_kcal_per_mol": 94.6}
{"bond": "C-H", "radicals_formed": "CP(C)C1[CH]CC1S + [H]", "bond_dissociation_enthalpy_kcal_per_mol": 99.6}
{"bond": "C-H", "radicals_formed": "CP(C)C1C[CH]C1S + [H]", "bond_dissociation_enthalpy_kcal_per_mol": 99.9}
{"bond": "C-H", "radicals_formed": "CP(C)C1CC[C]1S + [H]", "bond_dissociation_enthalpy_kcal_per_mol": 93.9}
{"bond": "S-H", "radicals_formed": "CP(C)C1CCC1[S] + [H]", "bond_dissociation_enthalpy_kcal_per_mol": 86.9}

### O=C(O)CC#CCS

{"bond": "C-O", "radicals_formed": "O=[C]CC#CCS + [OH]", "bond_dissociation_enthalpy_kcal_per_mol": 109.0}
{"bond": "C-C", "radicals_formed": "O=[C]O + [CH2]C#CCS", "bond_dissociation_enthalpy_kcal_per_mol": 78.8}
{"bond": "C-C", "radicals_formed": "[CH2]C(=O)O + [C]#CCS", "bond_dissociation_enthalpy_kcal_per_mol": 118.8}
{"bond": "C-C", "radicals_formed": "[C]#CCC(=O)O + [CH2]S", "bond_dissociation_enthalpy_kcal_per_mol": 117.4}
{"bond": "C-S", "radicals_formed": "[CH2]C#CCC(=O)O + [SH]", "bond_dissociation_enthalpy_kcal_per_mol": 62.0}
{"bond": "O-H", "radicals_formed": "[O]C(=O)CC#CCS + [H]", "bond_dissociation_enthalpy_kcal_per_mol": 109.6}
{"bond": "C-H", "radicals_formed": "O=C(O)[CH]C#CCS + [H]", "bond_dissociation_enthalpy_kcal_per_mol": 84.7}
{"bond": "C-H", "radicals_formed": "O=C(O)CC#C[CH]S + [H]", "bond_dissociation_enthalpy_kcal_per_mol": 84.0}
{"bond": "S-H", "radicals_formed": "O=C(O)CC#CC[S] + [H]", "bond_dissociation_enthalpy_kcal_per_mol": 87.7}

### CC(C)CN=CCCN

{"bond": "C-C", "radicals_formed": "[CH3] + C[CH]CN=CCCN", "bond_dissociation_enthalpy_kcal_per_mol": 89.3}
{"bond": "C-C", "radicals_formed": "C[CH]C + [CH2]N=CCCN", "bond_dissociation_enthalpy_kcal_per_mol": 77.4}
{"bond": "C-N", "radicals_formed": "[CH2]C(C)C + [N]=CCCN", "bond_dissociation_enthalpy_kcal_per_mol": 76.2}
{"bond": "C-C", "radicals_formed": "[CH]=NCC(C)C + [CH2]CN", "bond_dissociation_enthalpy_kcal_per_mol": 91.5}
{"bond": "C-C", "radicals_formed": "[CH2]C=NCC(C)C + [CH2]N", "bond_dissociation_enthalpy_kcal_per_mol": 72.4}
{"bond": "C-N", "radicals_formed": "[CH2]CC=NCC(C)C + [NH2]", "bond_dissociation_enthalpy_kcal_per_mol": 87.2}
{"bond": "C-H", "radicals_formed": "[CH2]C(C)CN=CCCN + [H]", "bond_dissociation_enthalpy_kcal_per_mol": 102.1}
{"bond": "C-H", "radicals_formed": "C[C](C)CN=CCCN + [H]", "bond_dissociation_enthalpy_kcal_per_mol": 97.8}
{"bond": "C-H", "radicals_formed": "CC(C)[CH]N=CCCN + [H]", "bond_dissociation_enthalpy_kcal_per_mol": 87.5}
{"bond": "C-H", "radicals_formed": "CC(C)CN=[C]CCN + [H]", "bond_dissociation_enthalpy_kcal_per_mol": 96.8}
{"bond": "C-H", "radicals_formed": "CC(C)CN=C[CH]CN + [H]", "bond_dissociation_enthalpy_kcal_per_mol": 89.9}
{"bond": "C-H", "radicals_formed": "CC(C)CN=CC[CH]N + [H]", "bond_dissociation_enthalpy_kcal_per_mol": 92.3}
{"bond": "N-H", "radicals_formed": "CC(C)CN=CCC[NH] + [H]", "bond_dissociation_enthalpy_kcal_per_mol": 100.9}